# Calculated geometry (isolated molecules, Å, at the energy minimum)

22
C8H7F3N2O2
C 2.1822 0.4072 -1.7818
N 0.7361 2.3194 -0.5007
H 0.4816 -1.3115 1.3174
O -1.7154 -1.0297 -0.9225
F 3.1601 1.1876 -1.3521
H -1.7796 -3.5497 -0.6379
H -1.3742 -3.4307 1.0975
H -0.0903 -3.4298 -0.1016
C -1.1677 -1.6031 -0.0118
C -0.0238 3.1951 0.1709
C -0.3154 0.6124 0.8096
N -0.9016 2.9176 1.1209
H -1.0870 -0.9664 2.0158
O 1.3021 0.0833 -0.7880
F 1.5929 0.9839 -2.8120
C -1.1128 -3.1023 0.0918
C -0.4809 -0.8377 1.1158
H -1.7539 1.3756 2.1974
F 2.7101 -0.7376 -2.1852
C 0.5702 1.0636 -0.1702
C -1.0348 1.6187 1.4243
H 0.1023 4.2343 -0.0976

Structure: CC(=O)Cc1cncnc1OC(F)(F)F